Reaction energies, computed (gas phase, 298.15 K, ±3 kJ/mol)

reaction,type,ΔH (kJ/mol),ΔG (kJ/mol)
N#CCCC(=O)SCc1ccc(C(F)(F)F)cc1 + OO (hydrogen peroxide) → N#CCCC(=O)S(=O)Cc1ccc(C(F)(F)F)cc1 + O (water),oxidation of the sulfur atom with hydrogen peroxide,-185,-175
N#CCCC(=O)SCc1ccc(C(F)(F)F)cc1 + ClCl (chlorine) → N#CCC(Cl)C(=O)SCc1ccc(C(F)(F)F)cc1 + Cl (hydrogen chloride),chlorination of a saturated carbon,-102,-97
N#CCCC(=O)SCc1ccc(C(F)(F)F)cc1 + ClCl (chlorine) → N#CCCC(=O)SCc1ccc(C(F)(F)F)cc1Cl + Cl (hydrogen chloride),chlorination of the aromatic ring,-122,-118
N#CCCC(=O)SCc1ccc(C(F)(F)F)cc1 + C (methane) → CC#N (acetonitrile) + CCC(=O)SCc1ccc(C(F)(F)F)cc1,exchange of groups with methane,2,-4
N#CCCSC(=O)CC(F)F + C (methane) → CCC#N + CSC(=O)CC(F)F,exchange of groups with methane,8,-4
N#CCCSC(=O)CC(F)F + ClCl (chlorine) → N#CCC(Cl)SC(=O)CC(F)F + Cl (hydrogen chloride),chlorination of a saturated carbon,-101,-98
N#CCCSC(=O)CC(F)F + OO (hydrogen peroxide) → N#CCCS(=O)C(=O)CC(F)F + O (water),oxidation of the sulfur atom with hydrogen peroxide,-174,-166
N#CCCSC(=O)CC(F)F + ClCl (chlorine) → N#CCCSC(=O)CC(F)(F)Cl + Cl (hydrogen chloride),chlorination of a saturated carbon,-115,-110
N#CCCSC(=O)CC=O + [H][H] (hydrogen) → N#CCCSC(=O)CCO,hydrogenation of the C=O bond,-87,-48
N#CCCSC(=O)CC=O + CO (methanol) → COC(O)CC(=O)SCCC#N,addition of methanol to the carbonyl group,-57,-2
N#CCCSC(=O)CC=O + C (methane) → CC#N (acetonitrile) + CCSC(=O)CC=O,exchange of groups with methane,1,-6
N#CCCSC(=O)CC=O + NO (hydroxylamine) → N#CCCSC(=O)CC=NO + O (water),oxime formation,-59,-53